Electron affinities of radicals, computed (gas phase, 298.15 K, machine-learned potential, ±0.02 eV)

| radical | anion | electron affinity (eV) |
| --- | --- | --- |
| NC1C[N]CNC1 | NC1C[N-]CNC1 | 1.109 |
| [NH]C1CNCNC1 | [NH-]C1CNCNC1 | 1.227 |
| CC(C)CC([O])=C=O | CC(C)CC([O-])=C=O | 1.272 |
| O=C[CH]OC=CCF | O=C[CH-]OC=CCF | 2.072 |
| NC(=O)[CH]C(O)CCO | NC(=O)[CH-]C(O)CCO | 2.160 |
| N#C[CH]CC(N)=S | N#C[CH-]CC(N)=S | 2.264 |
| [CH2]S(=O)(=O)NCCl | [CH2-]S(=O)(=O)NCCl | 2.405 |
| NC(=O)CC([O])CCO | NC(=O)CC([O-])CCO | 2.958 |
| N#CCCC([NH])=S | N#CCCC([NH-])=S | 3.279 |
| [NH]C(=O)CC(O)CCO | [NH-]C(=O)CC(O)CCO | 3.588 |